# Calculated isomers (gas phase, 298.15 K)

## C7H3N3 (±1.9 kJ/mol)

| isomer | ΔH relative to the lowest isomer listed (kJ/mol) |
| --- | --- |
| C#Cc1ncc(C#N)cn1 | 151.9 |
| N#CC#Cc1cccnn1 | 236.1 |
| C#Cc1nccc(C#N)n1 | 158.9 |
| N#Cc1ccc(C#N)nc1 | 0.0 |
| C#Cc1cnc(C#N)nc1 | 152.3 |
| N#Cc1ccnc(C#N)c1 | 3.5 |
| N#Cc1cccnc1C#N | 7.0 |
| N#Cc1ccncc1C#N | 5.4 |

## C5H9NO2 (±0.8 kJ/mol)

| isomer | ΔH relative to the lowest isomer listed (kJ/mol) |
| --- | --- |
| CC(=O)C/N=C/CO | 0.0 |
| CC(=O)C/N=C\CO | 20.4 |

## C8H12O (±0.8 kJ/mol)

| isomer | ΔH relative to the lowest isomer listed (kJ/mol) |
| --- | --- |
| C#C[C@H]1CO[C@H](CC)C1 | 0.0 |
| C#C[C@H]1CO[C@@H](CC)C1 | 0.8 |

## C12H9N7O4 (±1.4 kJ/mol)

| isomer | ΔH relative to the lowest isomer listed (kJ/mol) |
| --- | --- |
| C#C[C@H](c1nnc2onnc2n1)[C@@H](O)c1cnn(C(=O)OC)c1 | 1.4 |
| C#C[C@H](c1nnc2onnc2n1)[C@H](O)c1cnn(C(=O)OC)c1 | 0.0 |